## Tautomers, computed (isolated molecules, 298.15 K, ±0.7 kcal/mol)

tautomer A                  tautomer B                  ΔH (A to B) (kcal/mol)  ΔG (A to B) (kcal/mol)
OC1=CC(C2CC2)CCN1Cc1ccccc1  O=C1CC(C2CC2)CCN1Cc1ccccc1  -24.7                   -24.9